**Electron affinities of radicals, calculated (gas phase, 298.15 K, from a machine-learned potential, ±0.02 eV)**

| radical | anion | electron affinity (eV) |
| --- | --- | --- |
| [S]c1ccc(C2CC2)[nH]1 | [S-]c1ccc(C2CC2)[nH]1 | 1.848 |
| C1=C[N]C(C2CC2)=C1 | c1c[n-]c(C2CC2)c1 | 1.971 |
| SC1=CC=C(C2CC2)[N]1 | Sc1ccc(C2CC2)[n-]1 | 2.036 |
| C1=C[N]C(C2CCC2)=C1 | c1c[n-]c(C2CCC2)c1 | 2.118 |
| [S]c1ccc(Br)[nH]1 | [S-]c1ccc(Br)[nH]1 | 2.159 |
| [S]c1ccc(-c2ccc(Cl)cc2)[nH]1 | [S-]c1ccc(-c2ccc(Cl)cc2)[nH]1 | 2.278 |
| SC1=CC=C(c2ccc(Cl)cc2)[N]1 | Sc1ccc(-c2ccc(Cl)cc2)[n-]1 | 2.474 |
| SC1=CC=C(Br)[N]1 | Sc1ccc(Br)[n-]1 | 2.504 |
| [SiH3]C1=CC=C(Cc2ccccc2)[N]1 | [SiH3]c1ccc(Cc2ccccc2)[n-]1 | 2.615 |
| C1=C[N]C(c2ccncc2)=C1 | c1c[n-]c(-c2ccncc2)c1 | 2.663 |